Computed enthalpies of isomers of C9H9BrS (isolated molecules, 298.15 K, ±0.2 kcal/mol)

isomer: enthalpy above the lowest of these (kcal/mol)
Sc1cccc(/C=C\CBr)c1: 0.8
Sc1cccc(/C=C/CBr)c1: 0.0